## Bonds broken and formed, computed (gas phase, 298.15 K, bond dissociation enthalpies in kJ/mol, ±2 kJ/mol)

C=CCNC(=O)OCCN + OO → NCCOC(=O)NCO + C=CO; broken C-C in C=CCNC(=O)OCCN 393.8, O-O in OO 209.5; formed C-O in NCCOC(=O)NCO 391.2, C-O in C=CO 458.8; ΔH 603.3 - 850.0 = -246.7 kJ/mol

C=CCNC(=O)OCN(C)C + CCl → C=CC + CN(C)COC(=O)NCCl; broken C-C in C=CCNC(=O)OCN(C)C 397.6, C-Cl in CCl 349.7; formed C-C in C=CC 423.0, C-Cl in CN(C)COC(=O)NCCl 331.7; ΔH 747.3 - 754.7 = -7.4 kJ/mol

C=CCNC(=O)OCOC + [H][H] → C + C=CCNC(=O)OCO; broken C-O in C=CCNC(=O)OCOC 346.9, H-H in [H][H] 435.4; formed C-H in C 438.0, O-H in C=CCNC(=O)OCO 450.4; ΔH 782.3 - 888.4 = -106.1 kJ/mol